Computed conformers (gas phase, atoms numbered as in the SMILES, hydrogens last, machine-learned potential, ±0.1 kcal/mol)

C#CC/C=C\[C@H](OC=C)Oc1ccccc1:

conformer	shape	relative energy (kcal/mol)
1	C2-C3-C4-C5 -144°; C4-C5-C6-O7 -52°; C5-C6-O7-C8 -56°; C6-O7-C8-C9 165°; C5-C6-O10-C11 -163°	0.00
2	C2-C3-C4-C5 -114°; C4-C5-C6-O7 -112°; C5-C6-O7-C8 168°; C6-O7-C8-C9 5°; C5-C6-O10-C11 -97°	0.22
3	C2-C3-C4-C5 -118°; C4-C5-C6-O7 -113°; C5-C6-O7-C8 168°; C6-O7-C8-C9 5°; C5-C6-O10-C11 -98°	0.22
4	C2-C3-C4-C5 -124°; C4-C5-C6-O7 -129°; C5-C6-O7-C8 87°; C6-O7-C8-C9 -6°; C5-C6-O10-C11 -166°	0.90
5	C2-C3-C4-C5 -139°; C4-C5-C6-O7 -58°; C5-C6-O7-C8 -60°; C6-O7-C8-C9 -7°; C5-C6-O10-C11 -165°	1.10

C#CC/C=C/[C@H](OC=C)c1ccc(N)cc1:

conformer	shape	relative energy (kcal/mol)
1	C2-C3-C4-C5 -1°; C4-C5-C6-O7 -123°; C5-C6-O7-C8 165°; C6-O7-C8-C9 3°; C5-C6-C10-C11 -93°	0.00
2	C2-C3-C4-C5 -125°; C4-C5-C6-O7 -123°; C5-C6-O7-C8 165°; C6-O7-C8-C9 3°; C5-C6-C10-C11 86°	0.49
3	C2-C3-C4-C5 0°; C4-C5-C6-O7 131°; C5-C6-O7-C8 169°; C6-O7-C8-C9 178°; C5-C6-C10-C11 -99°	0.74
4	C2-C3-C4-C5 3°; C4-C5-C6-O7 -126°; C5-C6-O7-C8 79°; C6-O7-C8-C9 0°; C5-C6-C10-C11 150°	0.93
5	C2-C3-C4-C5 -126°; C4-C5-C6-O7 -133°; C5-C6-O7-C8 75°; C6-O7-C8-C9 0°; C5-C6-C10-C11 -97°	1.11

C#CC/C=C/[C@H](S)OC=C:

conformer	shape	relative energy (kcal/mol)
1	C2-C3-C4-C5 -1°; C4-C5-C6-S7 117°; C5-C6-S7-H17 169°; C5-C6-O8-C9 -162°; C6-O8-C9-C10 2°	0.00
2	C2-C3-C4-C5 123°; C4-C5-C6-S7 -112°; C5-C6-S7-H17 -174°; C5-C6-O8-C9 -163°; C6-O8-C9-C10 1°	1.11
3	C2-C3-C4-C5 -124°; C4-C5-C6-S7 -110°; C5-C6-S7-H17 -173°; C5-C6-O8-C9 -163°; C6-O8-C9-C10 1°	1.18
4	C2-C3-C4-C5 1°; C4-C5-C6-S7 -112°; C5-C6-S7-H17 -54°; C5-C6-O8-C9 -169°; C6-O8-C9-C10 172°	1.42
5	C2-C3-C4-C5 1°; C4-C5-C6-S7 -108°; C5-C6-S7-H17 -47°; C5-C6-O8-C9 -80°; C6-O8-C9-C10 2°	1.68

C#CC/C=C\[C@H](S)OC=C:

conformer	shape	relative energy (kcal/mol)
1	C2-C3-C4-C5 -126°; C4-C5-C6-S7 -83°; C5-C6-S7-H17 -177°; C5-C6-O8-C9 -163°; C6-O8-C9-C10 1°	0.00
2	C2-C3-C4-C5 -124°; C4-C5-C6-S7 -83°; C5-C6-S7-H17 -31°; C5-C6-O8-C9 -163°; C6-O8-C9-C10 -2°	0.22
3	C2-C3-C4-C5 -78°; C4-C5-C6-S7 -86°; C5-C6-S7-H17 178°; C5-C6-O8-C9 -162°; C6-O8-C9-C10 2°	0.31
4	C2-C3-C4-C5 135°; C4-C5-C6-S7 -84°; C5-C6-S7-H17 -177°; C5-C6-O8-C9 -163°; C6-O8-C9-C10 1°	0.45

C=C/C=C/[C@H](C=O)OC=C:

conformer	shape	relative energy (kcal/mol)
1	C1-C2-C3-C4 -180°; C3-C4-C5-C6 -96°; C4-C5-C6-O7 80°; C4-C5-O8-C9 -75°; C5-O8-C9-C10 2°	0.00
2	C1-C2-C3-C4 -180°; C3-C4-C5-C6 116°; C4-C5-C6-O7 88°; C4-C5-O8-C9 -170°; C5-O8-C9-C10 -162°	0.71
3	C1-C2-C3-C4 179°; C3-C4-C5-C6 -106°; C4-C5-C6-O7 -106°; C4-C5-O8-C9 -167°; C5-O8-C9-C10 -1°	0.79
4	C1-C2-C3-C4 179°; C3-C4-C5-C6 118°; C4-C5-C6-O7 -116°; C4-C5-O8-C9 -164°; C5-O8-C9-C10 -2°	1.34

C=C/C=C\[C@H](C=O)OC=C:

conformer	shape	relative energy (kcal/mol)
1	C1-C2-C3-C4 -178°; C3-C4-C5-C6 -79°; C4-C5-C6-O7 95°; C4-C5-O8-C9 -173°; C5-O8-C9-C10 1°	0.00
2	C1-C2-C3-C4 -178°; C3-C4-C5-C6 -82°; C4-C5-C6-O7 89°; C4-C5-O8-C9 -75°; C5-O8-C9-C10 2°	0.59
3	C1-C2-C3-C4 -180°; C3-C4-C5-C6 89°; C4-C5-C6-O7 92°; C4-C5-O8-C9 -172°; C5-O8-C9-C10 0°	1.54
4	C1-C2-C3-C4 178°; C3-C4-C5-C6 -90°; C4-C5-C6-O7 -109°; C4-C5-O8-C9 -167°; C5-O8-C9-C10 -1°	2.00
5	C1-C2-C3-C4 -178°; C3-C4-C5-C6 -77°; C4-C5-C6-O7 102°; C4-C5-O8-C9 -171°; C5-O8-C9-C10 -170°	2.34